# Computed bonds broken and formed (gas phase, 298.15 K, bond dissociation enthalpies in kJ/mol, ±2 kJ/mol)

CSc1cc(C(=O)O)[nH]n1 + ammonia, N → CSc1cc(C(N)=O)[nH]n1 + water, O
Broken: C-O in CSc1cc(C(=O)O)[nH]n1 463.0, N-H in ammonia, N 448.6
Formed: C-N in CSc1cc(C(N)=O)[nH]n1 423.7, O-H in water, O 496.4
ΔH = 911.6 - 920.1 = -8.5 kJ/mol

C=CC=CC(=O)S + hydrogen sulfide, S → O=C(S)S + 1,3-butadiene, C=CC=C
Broken: C-C in C=CC=CC(=O)S 397.0, S-H in hydrogen sulfide, S 380.5
Formed: C-S in O=C(S)S 285.9, C-H in 1,3-butadiene, C=CC=C 467.6
ΔH = 777.5 - 753.5 = 24.0 kJ/mol

NCCCC(CN)CC(N)=O + hydrogen chloride, Cl → NCCCCl + NCCCC(N)=O
Broken: C-C in NCCCC(CN)CC(N)=O 365.4, Cl-H in hydrogen chloride, Cl 431.1
Formed: C-Cl in NCCCCl 358.3, C-H in NCCCC(N)=O 411.3
ΔH = 796.5 - 769.6 = 26.9 kJ/mol

CCC1CCC(O)C1 + chloromethane, CCl → ethane, CC + OC1CCC(CCl)C1
Broken: C-C in CCC1CCC(O)C1 373.1, C-Cl in chloromethane, CCl 349.7
Formed: C-C in ethane, CC 376.5, C-Cl in OC1CCC(CCl)C1 358.5
ΔH = 722.8 - 735.0 = -12.2 kJ/mol

CN(CC(=O)O)C(=O)CC(F)(F)F + hydrogen sulfide, S → O=C(O)S + CN(C)C(=O)CC(F)(F)F
Broken: C-C in CN(CC(=O)O)C(=O)CC(F)(F)F 354.6, S-H in hydrogen sulfide, S 380.5
Formed: C-S in O=C(O)S 326.6, C-H in CN(C)C(=O)CC(F)(F)F 388.8
ΔH = 735.1 - 715.4 = 19.7 kJ/mol